**Calculated bonds broken and formed (isolated molecules, 298.15 K, bond dissociation enthalpies in kJ/mol, machine-learned potential, ±2 kJ/mol)**

CCc1nccc([N+](=O)[O-])n1 + bromine (BrBr) → hydrogen bromide (Br) + CCc1ncc(Br)c([N+](=O)[O-])n1; broken H-C in CCc1nccc([N+](=O)[O-])n1 489.3, Br-Br in bromine (BrBr) 192.5; formed H-Br in hydrogen bromide (Br) 364.7, C-Br in CCc1ncc(Br)c([N+](=O)[O-])n1 335.6; ΔH 681.8 - 700.3 = -18.5 kJ/mol